Geometry, calculated (isolated molecules, Å, at the energy minimum):

19
C7H10O2
H 2.6669 -2.1066 2.0922
O -2.2416 0.7504 -2.3050
H 1.4464 0.8389 0.7607
H -1.0518 -1.1210 -1.8863
H 2.0719 -3.2342 0.7527
O -0.7370 0.5021 -0.6340
H -2.5380 3.1268 -1.3847
H 0.1649 0.2662 1.8054
H -0.8479 3.0900 -0.8207
C 0.3866 -1.5800 -0.3876
H 0.4817 -2.5737 -0.8059
C 1.1706 0.0438 1.4518
C 2.0313 -2.2664 1.2331
C -1.6558 1.2001 -1.3605
C -1.8083 2.5793 -0.7998
C 1.2210 -1.2978 0.7787
H 1.8531 0.0614 2.2985
C -0.4869 -0.7965 -1.0273
H -2.1271 2.5172 0.2386
SMILES: C=C(C)/C=C\OC(C)=O

24
C9H12N2O
O 1.0759 1.8458 -3.1988
H -2.0108 -1.5883 2.3377
H 0.4139 1.1445 -3.2369
C -1.0600 -1.3129 0.4579
C -1.1506 -1.9886 1.7956
H -2.1328 -1.0466 -2.5597
H -1.2906 -3.0632 1.7056
H -0.1460 2.8900 -1.8919
C 0.8647 2.4742 -1.9535
H 1.0882 2.0944 0.1551
H 1.5702 3.3011 -1.8967
C -0.0884 -0.3196 0.4715
C -1.5516 -0.8411 -1.6707
C 1.0980 1.5320 -0.7821
C 0.0898 0.4216 -0.6873
H 0.9350 -2.3299 2.2232
H 0.1660 0.6027 2.3859
H 0.1027 -1.5243 3.5475
H 2.0951 1.0925 -0.8760
C 0.1758 -1.5860 2.4645
N -0.6542 0.1395 -1.7712
N -1.8130 -1.5957 -0.6022
C 0.5720 -0.2397 1.8191
H 1.6507 -0.1025 1.7632
SMILES: OCCc1ncnc2c1CCC2